Heats of reaction, computed (isolated molecules, 298.15 K, machine-learned potential, ±2 kJ/mol)

reaction: heat of reaction (kJ/mol)
- COC(O)CC(C)C + methane (C) = propane (CCC) + CCC(O)OC: 17
- COC(O)CC1CC1 + methane (C) = ethylcyclopropane (CCC1CC1) + COCO: 37
- COC(O)CCC#N = COC(=O)CCC#N + hydrogen ([H][H]): 9
- COC(O)CCl + water (O) = COC(O)CO + hydrogen chloride (Cl): 14